Calculated deprotonation enthalpies (isolated molecules, 298.15 K, ±2 kJ/mol)

Nc1cccc2ccc(C3CC3)cc12:

| ion formed | atom | deprotonation enthalpy (kJ/mol) |
| --- | --- | --- |
| [NH-]c1cccc2ccc(C3CC3)cc12 | N | 1506.8 |

Nc1cccc2ccc(CO)cc12:

| ion formed | atom | deprotonation enthalpy (kJ/mol) |
| --- | --- | --- |
| [NH-]c1cccc2ccc(CO)cc12 | N | 1488.1 |
| Nc1cccc2ccc(C[O-])cc12 | O | 1528.5 |

Nc1cccc2ccc(Cc3ccccc3)cc12:

| ion formed | atom | deprotonation enthalpy (kJ/mol) |
| --- | --- | --- |
| [NH-]c1cccc2ccc(Cc3ccccc3)cc12 | N | 1498.4 |

Nc1cccc2ccc(F)cc12:

| ion formed | atom | deprotonation enthalpy (kJ/mol) |
| --- | --- | --- |
| [NH-]c1cccc2ccc(F)cc12 | N | 1492.3 |

Nc1cccc2ccc(O)cc12:

| ion formed | atom | deprotonation enthalpy (kJ/mol) |
| --- | --- | --- |
| Nc1cccc2ccc([O-])cc12 | O | 1437.1 |
| [NH-]c1cccc2ccc(O)cc12 | N | 1500.9 |

Nc1cccc2ccc([N+](=O)[O-])cc12:

| ion formed | atom | deprotonation enthalpy (kJ/mol) |
| --- | --- | --- |
| [NH-]c1cccc2ccc([N+](=O)[O-])cc12 | N | 1446.1 |